# Computed binding of pairs of molecules (isolated molecules, best geometry found, against the relaxed molecules far apart, machine-learned potential, ±0.1 kcal/mol)

{"pair": "CS with N#N", "energy_gained_on_contact_kcal_per_mol": 1.0, "closest_contact": "H···N 2.86 Å"}
{"pair": "CO[SiH2]Cl with CS", "energy_gained_on_contact_kcal_per_mol": 3.6, "closest_contact": "O···H 2.51 Å"}
{"pair": "CC=C=CN with c1ccccc1", "energy_gained_on_contact_kcal_per_mol": 3.8, "closest_contact": "H···C 2.66 Å"}
{"pair": "C[P@@H]P(C)C with COC", "energy_gained_on_contact_kcal_per_mol": 3.9, "closest_contact": "H···O 2.42 Å"}
{"pair": "FC(F)[C@@H]1CO1 with c1ccccc1", "energy_gained_on_contact_kcal_per_mol": 4.0, "closest_contact": "H···H 2.74 Å"}
{"pair": "FC/C=C/CS with CNC", "energy_gained_on_contact_kcal_per_mol": 4.3, "closest_contact": "H···H 2.42 Å"}
{"pair": "C#CCCC=C with Cl", "energy_gained_on_contact_kcal_per_mol": 4.5, "closest_contact": "C···H 2.30 Å"}
{"pair": "O=CC[C@@H]1CO1 with COC=O", "energy_gained_on_contact_kcal_per_mol": 4.8, "closest_contact": "H···O 2.50 Å"}
{"pair": "C[C@@H](N)CF with CC#N", "energy_gained_on_contact_kcal_per_mol": 4.8, "closest_contact": "N···H 2.48 Å"}
{"pair": "CC(C)=O with BrBr", "energy_gained_on_contact_kcal_per_mol": 5.6, "closest_contact": "O···Br 2.67 Å"}
{"pair": "O=C(Cl)CCCl with O=c1cc[nH]c(=O)[nH]1", "energy_gained_on_contact_kcal_per_mol": 7.9, "closest_contact": "Cl···H 2.41 Å"}
{"pair": "c1cc[nH+]cc1 with CCO", "energy_gained_on_contact_kcal_per_mol": 19.8, "closest_contact": "H···O 1.65 Å"}